Relaxed molecules: calculated positions (Å); atoms in the order of the SMILES, hydrogens last

atom x y z
C1 0.08 -2.92 -1.25
C2 -0.73 -1.83 -0.63
O3 -1.94 -1.91 -0.50
C4 0.01 -0.60 -0.12
O5 1.26 -0.52 -0.77
C6 -0.85 0.66 -0.31
O7 -1.95 0.63 0.58
C8 -0.10 1.96 -0.04
C9 0.55 2.05 1.32
O10 1.77 1.29 1.28
H11 -0.56 -3.77 -1.47
H12 0.55 -2.54 -2.16
H13 0.90 -3.21 -0.59
H14 0.13 -0.75 0.96
H15 1.80 0.06 -0.22
H16 -1.19 0.68 -1.35
H17 -2.41 -0.20 0.39
H18 -0.83 2.76 -0.13
H19 0.66 2.12 -0.81
H20 -0.11 1.66 2.09
H21 0.79 3.09 1.55
H22 2.16 1.29 2.16

Bonds of each atom but hydrogen, with their lengths:
C1: C2 1.49, H11 1.09, H12 1.09, H13 1.09
C2: C1 1.49, O3 1.22, C4 1.52
O3: C2 1.22
C4: C2 1.52, O5 1.41, C6 1.54, H14 1.10
O5: C4 1.41, H15 0.96
C6: C4 1.54, O7 1.42, C8 1.52, H16 1.09
O7: C6 1.42, H17 0.97
C8: C6 1.52, C9 1.51, H18 1.09, H19 1.09
C9: C8 1.51, O10 1.44, H20 1.09, H21 1.09
O10: C9 1.44, H22 0.96

Double bond: C2=O3

C4 [C@@H]: H14, O5, C6 clockwise seen from C2
C6 [C@@H]: H16, O7, C8 clockwise seen from C4

SMILES: CC(=O)[C@@H](O)[C@@H](O)CCO

---

atom x y z
O1 4.96 -1.04 -1.84
C2 4.97 -0.32 -0.87
O3 6.12 0.20 -0.37
C4 3.80 0.10 -0.08
C5 2.57 -0.31 -0.43
C6 1.37 0.06 0.28
C7 0.14 -0.35 -0.11
C8 -1.08 0.00 0.58
C9 -2.29 -0.40 0.17
C10 -3.55 -0.05 0.88
C11 -4.60 0.51 -0.05
O12 -4.56 0.50 -1.25
O13 -5.64 1.03 0.65
H14 6.82 -0.13 -0.94
H15 3.98 0.74 0.77
H16 2.48 -0.94 -1.30
H17 1.47 0.69 1.15
H18 0.05 -0.97 -0.99
H19 -0.98 0.62 1.46
H20 -2.38 -1.00 -0.73
H21 -3.38 0.66 1.69
H22 -4.00 -0.94 1.34
H23 -6.27 1.34 -0.01

Bonds of each atom but hydrogen, with their lengths:
O1: C2 1.21
C2: O1 1.21, O3 1.36, C4 1.47
O3: C2 1.36, H14 0.96
C4: C2 1.47, C5 1.34, H15 1.08
C5: C4 1.34, C6 1.44, H16 1.08
C6: C5 1.44, C7 1.35, H17 1.08
C7: C6 1.35, C8 1.44, H18 1.08
C8: C7 1.44, C9 1.34, H19 1.08
C9: C8 1.34, C10 1.49, H20 1.09
C10: C9 1.49, C11 1.51, H21 1.09, H22 1.10
C11: C10 1.51, O12 1.20, O13 1.36
O12: C11 1.20
O13: C11 1.36, H23 0.96

Double bonds: O1=C2, C4=C5, C6=C7, C8=C9, C11=O12

C4=C5 E: C2 and C6 on opposite sides
C6=C7 E: C5 and C8 on opposite sides
C8=C9 E: C7 and C10 on opposite sides

SMILES: O=C(O)/C=C/C=C/C=C/CC(=O)O

---

atom x y z
C1 0.51 -0.93 -1.93
O2 0.61 -0.98 -0.52
C3 -0.35 -0.20 0.10
C4 -0.07 1.33 0.14
O5 0.07 2.20 -0.66
N6 0.01 1.29 1.51
C7 -0.17 -0.14 1.63
Cl8 -1.58 -0.62 2.60
H9 -0.47 -1.30 -2.26
H10 1.29 -1.57 -2.33
H11 0.64 0.09 -2.30
H12 -1.37 -0.46 -0.21
H13 0.20 1.99 2.20
H14 0.68 -0.69 2.01

Bonds of each atom but hydrogen, with their lengths:
C1: O2 1.41, H9 1.10, H10 1.09, H11 1.09
O2: C1 1.41, C3 1.38
C3: O2 1.38, C4 1.56, C7 1.54, H12 1.10
C4: C3 1.56, O5 1.19, N6 1.37
O5: C4 1.19
N6: C4 1.37, C7 1.45, H13 1.00
C7: C3 1.54, N6 1.45, Cl8 1.78, H14 1.08
Cl8: C7 1.78

Double bond: C4=O5

SMILES: CO[C@@H]1C(=O)N[C@H]1Cl

---

atom x y z
C1 2.76 4.37 0.89
C2 1.64 3.36 0.86
O3 1.79 2.22 1.28
N4 0.47 3.77 0.33
C5 -0.55 2.79 0.06
C6 -0.10 1.78 -0.99
O7 0.74 2.07 -1.81
C8 -0.72 0.41 -0.93
C9 0.16 -0.50 -0.06
O10 0.19 -0.07 1.28
C11 -0.37 -1.91 -0.11
C12 -0.21 -2.68 -1.26
C13 -0.72 -3.96 -1.34
C14 -1.41 -4.50 -0.25
C15 -1.94 -5.83 -0.33
N16 -2.37 -6.90 -0.38
C17 -1.58 -3.74 0.91
C18 -1.06 -2.45 0.98
H19 3.29 4.27 1.83
H20 2.40 5.39 0.77
H21 3.45 4.13 0.09
H22 0.46 4.63 -0.19
H23 -1.45 3.29 -0.29
H24 -0.80 2.26 0.98
H25 -1.72 0.44 -0.49
H26 -0.78 0.01 -1.94
H27 1.17 -0.50 -0.49
H28 0.80 0.69 1.34
H29 0.34 -2.27 -2.11
H30 -0.58 -4.56 -2.23
H31 -2.11 -4.16 1.75
H32 -1.17 -1.87 1.88

Bonds of each atom but hydrogen, with their lengths:
C1: C2 1.51, H19 1.08, H20 1.09, H21 1.08
C2: C1 1.51, O3 1.22, N4 1.35
O3: C2 1.22
N4: C2 1.35, C5 1.44, H22 1.01
C5: N4 1.44, C6 1.52, H23 1.09, H24 1.09
C6: C5 1.52, O7 1.21, C8 1.50
O7: C6 1.21
C8: C6 1.50, C9 1.54, H25 1.09, H26 1.09
C9: C8 1.54, O10 1.41, C11 1.51, H27 1.10
O10: C9 1.41, H28 0.98
C11: C9 1.51, C12 1.39, C18 1.40
C12: C11 1.39, C13 1.38, H29 1.09
C13: C12 1.38, C14 1.40, H30 1.08
C14: C13 1.40, C15 1.43, C17 1.40
C15: C14 1.43, N16 1.15
N16: C15 1.15
C17: C14 1.40, C18 1.39, H31 1.08
C18: C11 1.40, C17 1.39, H32 1.08

Double bonds: C2=O3, C6=O7
Triple bond: C15#N16
Aromatic bonds: C11:C12, C11:C18, C12:C13, C13:C14, C14:C17, C17:C18

C9 [C@@H]: H27, O10, C11 clockwise seen from C8

SMILES: CC(=O)NCC(=O)C[C@@H](O)c1ccc(C#N)cc1

---

atom x y z
C1 1.92 0.24 1.47
C2 1.56 -0.09 0.03
C3 2.81 -0.17 -0.84
C4 0.61 0.96 -0.55
C5 -0.74 1.02 0.12
C6 -1.02 2.02 0.94
O7 -1.24 2.91 1.65
C8 -1.72 -0.02 -0.11
C9 -1.73 -1.11 -0.92
C10 -3.00 -1.75 -0.72
C11 -3.66 -1.00 0.19
O12 -2.90 0.07 0.58
H13 2.43 1.21 1.52
H14 2.59 -0.51 1.89
H15 1.04 0.29 2.10
H16 1.05 -1.05 0.01
H17 3.34 0.78 -0.84
H18 3.50 -0.93 -0.45
H19 2.57 -0.43 -1.87
H20 0.44 0.76 -1.62
H21 1.09 1.94 -0.50
H22 -0.94 -1.43 -1.57
H23 -3.37 -2.64 -1.19
H24 -4.63 -1.07 0.65

Bonds of each atom but hydrogen, with their lengths:
C1: C2 1.52, H13 1.10, H14 1.09, H15 1.08
C2: C1 1.52, C3 1.53, C4 1.53, H16 1.09
C3: C2 1.53, H17 1.09, H18 1.10, H19 1.09
C4: C2 1.53, C5 1.51, H20 1.10, H21 1.09
C5: C4 1.51, C6 1.32, C8 1.45
C6: C5 1.32, O7 1.16
O7: C6 1.16
C8: C5 1.45, C9 1.36, O12 1.37
C9: C8 1.36, C10 1.44, H22 1.07
C10: C9 1.44, C11 1.35, H23 1.07
C11: C10 1.35, O12 1.37, H24 1.08
O12: C8 1.37, C11 1.37

Double bonds: C5=C6, C6=O7
Aromatic bonds: C8:C9, C8:O12, C9:C10, C10:C11, C11:O12

SMILES: CC(C)CC(=C=O)c1ccco1

---

atom x y z
C1 -3.78 0.49 2.28
C2 -2.47 -0.09 2.58
C3 -1.39 -0.56 2.82
C4 -0.06 -1.12 3.05
C5 0.90 -1.05 1.87
O6 2.02 -1.48 1.96
S7 0.25 -0.31 0.41
C8 1.74 -0.48 -0.62
C9 1.47 0.05 -1.98
C10 1.85 1.26 -2.50
C11 1.41 1.46 -3.83
C12 0.70 0.40 -4.31
S13 0.56 -0.85 -3.14
H14 -3.91 1.44 2.79
H15 -4.58 -0.18 2.58
H16 -3.87 0.67 1.21
H17 0.43 -0.61 3.88
H18 -0.13 -2.18 3.33
H19 2.55 0.08 -0.15
H20 2.02 -1.53 -0.63
H21 2.43 1.98 -1.93
H22 1.61 2.35 -4.41
H23 0.25 0.28 -5.28

Bonds of each atom but hydrogen, with their lengths:
C1: C2 1.46, H14 1.09, H15 1.09, H16 1.09
C2: C1 1.46, C3 1.20
C3: C2 1.20, C4 1.46
C4: C3 1.46, C5 1.52, H17 1.09, H18 1.10
C5: C4 1.52, O6 1.20, S7 1.76
O6: C5 1.20
S7: C5 1.76, C8 1.82
C8: S7 1.82, C9 1.48, H19 1.09, H20 1.09
C9: C8 1.48, C10 1.37, S13 1.73
C10: C9 1.37, C11 1.42, H21 1.09
C11: C10 1.42, C12 1.36, H22 1.08
C12: C11 1.36, S13 1.72, H23 1.08
S13: C9 1.73, C12 1.72

Double bond: C5=O6
Triple bond: C2#C3
Aromatic bonds: C9:C10, C9:S13, C10:C11, C11:C12, C12:S13

SMILES: CC#CCC(=O)SCc1cccs1